## Computed reaction enthalpies from bond strengths (isolated molecules, 298.15 K, bond dissociation enthalpies in kJ/mol, machine-learned potential, ±3 kJ/mol)

COC(=O)CCc1cccc(C(=O)OC)c1 + [H][H] (hydrogen) → CO (methanol) + COC(=O)c1cccc(CCC=O)c1; broken O-C in COC(=O)CCc1cccc(C(=O)OC)c1 421.7, H-H in [H][H] (hydrogen) 435.4; formed O-H in CO (methanol) 438.1, C-H in COC(=O)c1cccc(CCC=O)c1 374.3; ΔH 857.1 - 812.4 = 44.7 kJ/mol